## Isomers of C5H12SSi (computed, gas phase, 298.15 K, from a machine-learned potential, ±0.17 kcal/mol)

{"isomer": "C[Si](C)(C)/C=C\\S", "relative_enthalpy_kcal_per_mol": 1.6}
{"isomer": "C[Si](C)(C)/C=C/S", "relative_enthalpy_kcal_per_mol": 0.0}